Computed bond dissociation enthalpies (gas phase, 298.15 K, some bonds left out, ±1.7 kJ/mol)

**NC(=O)NCCO**

bond	radicals formed	bond dissociation enthalpy (kJ/mol)
C-N	amino radical, [NH2] + O=[C]NCCO	408.2
C-N	N[C]=O + [NH]CCO	395.3
C-N	[NH]C(N)=O + [CH2]CO	393.0
C-C	[CH2]NC(N)=O + [CH2]O	345.5
C-O	[CH2]CNC(N)=O + hydroxyl radical, [OH]	404.7
N-H	[NH]C(=O)NCCO + hydrogen atom, [H]	453.2
N-H	NC(=O)[N]CCO + hydrogen atom, [H]	430.0
C-H	NC(=O)N[CH]CO + hydrogen atom, [H]	393.0
C-H	NC(=O)NC[CH]O + hydrogen atom, [H]	385.5
O-H	NC(=O)NCC[O] + hydrogen atom, [H]	441.2

**NC(=O)NCO**

bond	radicals formed	bond dissociation enthalpy (kJ/mol)
C-N	amino radical, [NH2] + O=[C]NCO	415.0
C-N	N[C]=O + [NH]CO	403.7
C-N	[NH]C(N)=O + [CH2]O	397.3
C-O	[CH2]NC(N)=O + hydroxyl radical, [OH]	394.7
N-H	[NH]C(=O)NCO + hydrogen atom, [H]	456.0
N-H	NC(=O)[N]CO + hydrogen atom, [H]	440.3
C-H	NC(=O)N[CH]O + hydrogen atom, [H]	397.4
O-H	NC(=O)NC[O] + hydrogen atom, [H]	452.6

**NC(=O)NCl**

bond	radicals formed	bond dissociation enthalpy (kJ/mol)
C-N	N[C]=O + [NH]Cl	339.0
Cl-N	[NH]C(N)=O + chlorine atom, [Cl]	260.5
N-H	[NH]C(=O)NCl + hydrogen atom, [H]	466.5
N-H	NC(=O)[N]Cl + hydrogen atom, [H]	393.4

**NC(=O)NO**

bond	radicals formed	bond dissociation enthalpy (kJ/mol)
C-N	N[C]=O + [NH]O	322.2
N-O	[NH]C(N)=O + hydroxyl radical, [OH]	282.0
N-H	NC(=O)[N]O + hydrogen atom, [H]	340.6
O-H	NC(=O)N[O] + hydrogen atom, [H]	312.8

**NC(=O)NS**

bond	radicals formed	bond dissociation enthalpy (kJ/mol)
C-N	amino radical, [NH2] + O=[C]NS	413.3
C-N	N[C]=O + [NH]S	329.1
N-S	[NH]C(N)=O + sulfanyl radical, [SH]	298.2
N-H	[NH]C(=O)NS + hydrogen atom, [H]	467.6
N-H	NC(=O)[N]S + hydrogen atom, [H]	356.5
S-H	NC(=O)N[S] + hydrogen atom, [H]	302.3

**NC(=O)N[SiH3]**

bond	radicals formed	bond dissociation enthalpy (kJ/mol)
C-N	amino radical, [NH2] + O=[C]N[SiH3]	411.1
C-N	N[C]=O + [NH][SiH3]	432.3
N-Si	[NH]C(N)=O + [SiH3]	450.0
N-H	[NH]C(=O)N[SiH3] + hydrogen atom, [H]	456.3
N-H	NC(=O)[N][SiH3] + hydrogen atom, [H]	461.5
Si-H	NC(=O)N[SiH2] + hydrogen atom, [H]	388.0

**NC(=O)Nc1ccc(F)cc1**

bond	radicals formed	bond dissociation enthalpy (kJ/mol)
C-N	amino radical, [NH2] + O=[C]Nc1ccc(F)cc1	402.8
C-N	N[C]=O + [NH]c1ccc(F)cc1	335.2
C-N	[NH]C(N)=O + Fc1cc[c]cc1	441.9
C-F	NC(=O)Nc1cc[c]cc1 + fluorine atom, [F]	529.4
N-H	[NH]C(=O)Nc1ccc(F)cc1 + hydrogen atom, [H]	444.2
N-H	NC(=O)[N]c1ccc(F)cc1 + hydrogen atom, [H]	380.6
C-H	NC(=O)Nc1[c]cc(F)cc1 + hydrogen atom, [H]	472.1
C-H	NC(=O)Nc1c[c]c(F)cc1 + hydrogen atom, [H]	481.2

**NC(=O)Nc1ccccc1**

bond	radicals formed	bond dissociation enthalpy (kJ/mol)
C-N	amino radical, [NH2] + O=[C]Nc1ccccc1	401.8
C-N	N[C]=O + [NH]c1ccccc1	337.9
C-N	[NH]C(N)=O + phenyl radical, [c]1ccccc1	441.3
N-H	[NH]C(=O)Nc1ccccc1 + hydrogen atom, [H]	444.1
N-H	NC(=O)[N]c1ccccc1 + hydrogen atom, [H]	384.7
C-H	NC(=O)Nc1[c]cccc1 + hydrogen atom, [H]	467.3
C-H	NC(=O)Nc1c[c]ccc1 + hydrogen atom, [H]	470.8
C-H	NC(=O)Nc1cc[c]cc1 + hydrogen atom, [H]	474.8